Conformers, calculated (isolated molecules, atoms numbered as in the SMILES, hydrogens last, from a machine-learned potential, ±0.1 kcal/mol)

**CCOC(=O)N(C(=O)CN(C)C)[C@H]1C[C@H](P(C)C)OS1**

conformer	shape	relative energy (kcal/mol)
1	C1-C2-O3-C4 -179°; C2-O3-C4-O5 -1°; O3-C4-N6-C7 147°; C4-N6-C7-O8 168°; N6-C7-C9-N10 -48°	0.00
2	C1-C2-O3-C4 82°; C2-O3-C4-O5 4°; O3-C4-N6-C7 -158°; C4-N6-C7-O8 -176°; N6-C7-C9-N10 171°	0.98
3	C1-C2-O3-C4 -178°; C2-O3-C4-O5 2°; O3-C4-N6-C7 149°; C4-N6-C7-O8 166°; N6-C7-C9-N10 -47°	1.62
4	C1-C2-O3-C4 -84°; C2-O3-C4-O5 3°; O3-C4-N6-C7 15°; C4-N6-C7-O8 -141°; N6-C7-C9-N10 -151°	1.72
5	C1-C2-O3-C4 -84°; C2-O3-C4-O5 4°; O3-C4-N6-C7 20°; C4-N6-C7-O8 -163°; N6-C7-C9-N10 153°	1.73

**CCOC(=O)N([C@H](O)c1cnnnc1)[Si](C)(C)CC(N)=O**

conformer	shape	relative energy (kcal/mol)
1	C1-C2-O3-C4 -82°; C2-O3-C4-O5 -8°; O3-C4-N6-C7 -26°; C4-N6-C7-O8 -112°; N6-C7-O8-H28 55°; hydrogen bond O8-H···O21 1.79 Å	0.00
2	C1-C2-O3-C4 83°; C2-O3-C4-O5 0°; O3-C4-N6-C7 -13°; C4-N6-C7-O8 -119°; N6-C7-O8-H28 46°; hydrogen bond O8-H···O21 1.83 Å	1.57
3	C1-C2-O3-C4 -80°; C2-O3-C4-O5 -5°; O3-C4-N6-C7 -177°; C4-N6-C7-O8 56°; N6-C7-O8-H28 -64°; hydrogen bond O8-H···O5 1.98 Å; hydrogen bond N20-H···O8 2.28 Å	2.85
4	C1-C2-O3-C4 179°; C2-O3-C4-O5 1°; O3-C4-N6-C7 -174°; C4-N6-C7-O8 -143°; N6-C7-O8-H28 29°; hydrogen bond O8-H···O21 1.78 Å	4.73
5	C1-C2-O3-C4 -81°; C2-O3-C4-O5 -10°; O3-C4-N6-C7 -6°; C4-N6-C7-O8 67°; N6-C7-O8-H28 -60°	4.85

**CCOC(=O)N[C@]1(S(N)(=O)=O)C[C@H]1C**

conformer	shape	relative energy (kcal/mol)
1	C1-C2-O3-C4 180°; C2-O3-C4-O5 3°; O3-C4-N6-C7 170°; C4-N6-C7-S8 -68°; N6-C7-S8-N9 88°; hydrogen bond N9-H···O5 2.07 Å	0.00
2	C1-C2-O3-C4 -83°; C2-O3-C4-O5 0°; O3-C4-N6-C7 170°; C4-N6-C7-S8 -68°; N6-C7-S8-N9 88°; hydrogen bond N9-H···O5 2.08 Å	0.05
3	C1-C2-O3-C4 -180°; C2-O3-C4-O5 2°; O3-C4-N6-C7 169°; C4-N6-C7-S8 -64°; N6-C7-S8-N9 95°; hydrogen bond N9-H···O5 2.08 Å	1.73
4	C1-C2-O3-C4 -81°; C2-O3-C4-O5 -3°; O3-C4-N6-C7 165°; C4-N6-C7-S8 -92°; N6-C7-S8-N9 65°	2.48
5	C1-C2-O3-C4 -179°; C2-O3-C4-O5 -1°; O3-C4-N6-C7 166°; C4-N6-C7-S8 -93°; N6-C7-S8-N9 66°	2.52

**CCOC(=O)Nc1cn(/C(S)=N/O)nn1**

conformer	shape	relative energy (kcal/mol)
1	C1-C2-O3-C4 -82°; C2-O3-C4-O5 -2°; O3-C4-N6-C7 179°; C4-N6-C7-C8 0°; C8-N9-C10-S11 180°	0.00
2	C1-C2-O3-C4 -180°; C2-O3-C4-O5 0°; O3-C4-N6-C7 180°; C4-N6-C7-C8 0°; C8-N9-C10-S11 179°	0.04
3	C1-C2-O3-C4 179°; C2-O3-C4-O5 0°; O3-C4-N6-C7 1°; C4-N6-C7-C8 -1°; C8-N9-C10-S11 -179°	1.94
4	C1-C2-O3-C4 -81°; C2-O3-C4-O5 -1°; O3-C4-N6-C7 1°; C4-N6-C7-C8 -1°; C8-N9-C10-S11 -180°	2.03
5	C1-C2-O3-C4 -84°; C2-O3-C4-O5 -2°; O3-C4-N6-C7 -1°; C4-N6-C7-C8 0°; C8-N9-C10-S11 -180°	2.27

**CCOC(=O)OCCc1cccc(B(O)OC(N)=O)c1Cl**

conformer	shape	relative energy (kcal/mol)
1	C1-C2-O3-C4 180°; C2-O3-C4-O5 0°; O3-C4-O6-C7 -179°; C4-O6-C7-C8 81°; O6-C7-C8-C9 178°; hydrogen bond O15-H···O19 1.81 Å	0.00
2	C1-C2-O3-C4 81°; C2-O3-C4-O5 2°; O3-C4-O6-C7 -179°; C4-O6-C7-C8 -172°; O6-C7-C8-C9 70°; hydrogen bond O15-H···O19 1.83 Å	0.72
3	C1-C2-O3-C4 81°; C2-O3-C4-O5 2°; O3-C4-O6-C7 -179°; C4-O6-C7-C8 80°; O6-C7-C8-C9 177°	4.49
4	C1-C2-O3-C4 -82°; C2-O3-C4-O5 2°; O3-C4-O6-C7 168°; C4-O6-C7-C8 -98°; O6-C7-C8-C9 53°	6.06
5	C1-C2-O3-C4 -77°; C2-O3-C4-O5 169°; O3-C4-O6-C7 174°; C4-O6-C7-C8 -175°; O6-C7-C8-C9 55°	6.39

**CCOC(=O)c1c(C(C)(C)C)noc1S(=O)(=O)CF**

conformer	shape	relative energy (kcal/mol)
1	C1-C2-O3-C4 173°; C2-O3-C4-O5 8°; O3-C4-C6-C7 -137°; C6-C7-C8-C9 -72°; O13-C14-S15-O16 -149°	0.00
2	C1-C2-O3-C4 176°; C2-O3-C4-O5 9°; O3-C4-C6-C7 -144°; C6-C7-C8-C9 51°; O13-C14-S15-O16 -141°	0.06
3	C1-C2-O3-C4 -82°; C2-O3-C4-O5 -3°; O3-C4-C6-C7 55°; C6-C7-C8-C9 46°; O13-C14-S15-O16 -10°	0.10
4	C1-C2-O3-C4 -86°; C2-O3-C4-O5 6°; O3-C4-C6-C7 -149°; C6-C7-C8-C9 172°; O13-C14-S15-O16 -136°	0.59
5	C1-C2-O3-C4 -82°; C2-O3-C4-O5 -5°; O3-C4-C6-C7 115°; C6-C7-C8-C9 71°; O13-C14-S15-O16 168°	0.61